**Calculated enthalpies of isomers of C12H12F3N (gas phase, 298.15 K, ±0.3 kcal/mol)**

isomer: ΔH relative to the lowest isomer listed (kcal/mol)
Nc1ccc(/C=C(/C2CC2)C(F)(F)F)cc1: 2.9
Nc1ccc(/C=C(\C2CC2)C(F)(F)F)cc1: 0.0